Calculated conformers (isolated molecules, atoms numbered as in the SMILES, hydrogens last, from a machine-learned potential, ±0.1 kcal/mol)

**C[Si](C)(C)[C@H]1OCC[C@H]1O**

conformer,shape,relative energy (kcal/mol)
1,C1-Si2-C5-O6 73°; C8-C9-O10-H26 64°,0.00
2,C1-Si2-C5-O6 70°; C8-C9-O10-H26 -60°,1.30
3,C1-Si2-C5-O6 70°; C8-C9-O10-H26 -178°,1.89

**C[Si](C)(C)[C@H]1OCC[C@@H]1O**

conformer,shape,relative energy (kcal/mol)
1,C1-Si2-C5-O6 176°; C8-C9-O10-H26 71°,0.00
2,C1-Si2-C5-O6 54°; C8-C9-O10-H26 -68°,0.47

**C[Si](C)(C)[C@H]1OCC[C@H]2[C@H](CO)C[C@H](CN)[C@@H]21**

conformer,shape,relative energy (kcal/mol)
1,C1-Si2-C5-O6 -69°; C9-C10-C11-O12 -62°; C10-C11-O12-H36 62°; C13-C14-C15-N16 -55°; C14-C15-N16-H42 -177°; Si2 on C5 equatorial; C10 on C9 equatorial; C14 on C17 equatorial,0.00
2,C1-Si2-C5-O6 45°; C9-C10-C11-O12 -179°; C10-C11-O12-H36 -63°; C13-C14-C15-N16 74°; C14-C15-N16-H42 -63°; Si2 on C5 equatorial; C10 on C9 equatorial; C14 on C17 equatorial,0.94
3,C1-Si2-C5-O6 -71°; C9-C10-C11-O12 180°; C10-C11-O12-H36 -61°; C13-C14-C15-N16 66°; C14-C15-N16-H42 -176°; Si2 on C5 equatorial; C10 on C9 equatorial; C14 on C17 equatorial,0.99
4,C1-Si2-C5-O6 54°; C9-C10-C11-O12 60°; C10-C11-O12-H36 178°; C13-C14-C15-N16 172°; C14-C15-N16-H42 -56°; Si2 on C5 equatorial; C10 on C9 equatorial; C14 on C17 equatorial,2.92
5,C1-Si2-C5-O6 173°; C9-C10-C11-O12 -55°; C10-C11-O12-H36 -23°; C13-C14-C15-N16 -54°; C14-C15-N16-H42 -80°; hydrogen bond O12-H···N16 2.00 Å,4.12

**C[Si](C)(C)[C@H]1OCC[C@H]2[C@H](CO)C[C@@H](CN)[C@H]21**

conformer,shape,relative energy (kcal/mol)
1,C1-Si2-C5-O6 -177°; C9-C10-C11-O12 -58°; C10-C11-O12-H36 179°; C13-C14-C15-N16 -85°; C14-C15-N16-H42 60°; Si2 on C5 equatorial; C10 on C9 equatorial; C14 on C17 axial,0.00
2,C1-Si2-C5-O6 -180°; C9-C10-C11-O12 -61°; C10-C11-O12-H36 68°; C13-C14-C15-N16 -75°; C14-C15-N16-H42 176°; Si2 on C5 equatorial; C10 on C9 equatorial; C14 on C17 axial,0.56
3,C1-Si2-C5-O6 61°; C9-C10-C11-O12 -176°; C10-C11-O12-H36 -58°; C13-C14-C15-N16 -74°; C14-C15-N16-H42 -67°; Si2 on C5 equatorial; C10 on C9 equatorial; C14 on C17 axial,0.61
4,C1-Si2-C5-O6 62°; C9-C10-C11-O12 67°; C10-C11-O12-H36 -62°; C13-C14-C15-N16 -78°; C14-C15-N16-H42 57°; Si2 on C5 equatorial; C10 on C9 equatorial; C14 on C17 axial,0.73
5,C1-Si2-C5-O6 75°; C9-C10-C11-O12 62°; C10-C11-O12-H36 65°; C13-C14-C15-N16 176°; C14-C15-N16-H42 172°; Si2 on C5 equatorial; C10 on C9 equatorial; C14 on C17 axial; hydrogen bond N16-H···O6 2.08 Å,1.71